**Calculated electron affinities of radicals (isolated molecules, 298.15 K, from a machine-learned potential, ±0.4 kcal/mol)**

radical: anion; electron affinity (kcal/mol)
N#C[CH]C(=O)F: N#C[CH-]C(=O)F; 76.8